## Conformers of N#Cc1ccc(C[C@@H](C#N)C2CC2)cc1 (computed, isolated molecules, atoms numbered as in the SMILES, hydrogens last, machine-learned potential, ±0.1 kcal/mol)

conformer: shape | ΔE (kcal/mol)
1: C5-C6-C7-C8 83°; C6-C7-C8-C9 -67°; C7-C8-C11-C12 80° | 0.00
2: C5-C6-C7-C8 83°; C6-C7-C8-C9 -65°; C7-C8-C11-C12 -88° | 0.01
3: C5-C6-C7-C8 89°; C6-C7-C8-C9 64°; C7-C8-C11-C12 -83° | 0.06
4: C5-C6-C7-C8 98°; C6-C7-C8-C9 175°; C7-C8-C11-C12 -152° | 0.14
5: C5-C6-C7-C8 100°; C6-C7-C8-C9 173°; C7-C8-C11-C12 89° | 0.42